**Reaction enthalpies from bond strengths, calculated (isolated molecules, 298.15 K, bond dissociation enthalpies in kcal/mol, machine-learned potential, ±0.4 kcal/mol)**

CSCCN=O + hydrogen, [H][H] → dimethyl sulfide, CSC + CN=O
Broken: C-C in CSCCN=O 51.7, H-H in hydrogen, [H][H] 104.1
Formed: C-H in dimethyl sulfide, CSC 93.5, C-H in CN=O 71.5
ΔH = 155.8 - 165.0 = -9.2 kcal/mol

N#CC(CCl)N=O + methane, C → CN=O + N#CCCCl
Broken: N-C in N#CC(CCl)N=O 26.8, C-H in methane, C 104.7
Formed: N-C in CN=O 39.6, C-H in N#CCCCl 94.0
ΔH = 131.5 - 133.6 = -2.1 kcal/mol